Electron affinities of radicals, computed (isolated molecules, 298.15 K, ±2 kJ/mol):

radical: anion | electron affinity (kJ/mol)
[CH2]C(=O)CC(O)OC(F)(F)F: [CH2-]C(=O)CC(O)OC(F)(F)F | 270
[O]OCC=COC(F)(F)F: [O-]OCC=COC(F)(F)F | 166
CC(C)C1=Cc2cccc(-c3ccccc3)c2[N]1: CC(C)c1cc2cccc(-c3ccccc3)c2[n-]1 | 254
CC(C)CS[CH]C=O: CC(C)CS[CH-]C=O | 192
[CH2]C(=O)OC1CCC(Cl)CC1: [CH2-]C(=O)OC1CCC(Cl)CC1 | 188